# Bond strengths, computed (isolated molecules, 298.15 K, from a machine-learned potential, ±3 kJ/mol)

## c1ccc(CCC23CCCCC2CCO3)cc1

bond  radicals formed                                      bond dissociation enthalpy (kJ/mol)
C-H   [c]1ccc(CCC23CCCCC2CCO3)cc1 + [H] (hydrogen atom)    472.2
C-H   [c]1ccccc1CCC12CCCCC1CCO2 + [H] (hydrogen atom)      470.3
C-H   [c]1cccc(CCC23CCCCC2CCO3)c1 + [H] (hydrogen atom)    470.1
C-C   [c]1ccccc1 (phenyl radical) + [CH2]CC12CCCCC1CCO2    429.5
C-H   [CH]1CCC2CCOC2(CCc2ccccc2)C1 + [H] (hydrogen atom)   415.2
C-H   [CH]1CCCC2CCOC12CCc1ccccc1 + [H] (hydrogen atom)     414.5
C-H   [CH](Cc1ccccc1)C12CCCCC1CCO2 + [H] (hydrogen atom)   412.6
C-H   [CH]1CCCC2(CCc3ccccc3)OCCC12 + [H] (hydrogen atom)   412.3
C-H   [CH]1COC2(CCc3ccccc3)CCCCC12 + [H] (hydrogen atom)   411.8
C-H   [CH]1CCC2(CCc3ccccc3)OCCC2C1 + [H] (hydrogen atom)   410.5
C-H   c1ccc(CCC23CCCC[C]2CCO3)cc1 + [H] (hydrogen atom)    404.5
C-H   [CH]1CC2CCCCC2(CCc2ccccc2)O1 + [H] (hydrogen atom)   388.9
C-H   [CH](CC12CCCCC1CCO2)c1ccccc1 + [H] (hydrogen atom)   367.6
C-C   [CH2]Cc1ccccc1 + C1CCC2CCO[C]2C1                     356.4
C-C   [CH2]c1ccccc1 (benzyl radical) + [CH2]C12CCCCC1CCO2  325.1

## c1ccc(CCC2CCNC2)cc1

bond  radicals formed                                bond dissociation enthalpy (kJ/mol)
C-H   [c]1ccc(CCC2CCNC2)cc1 + [H] (hydrogen atom)    472.3
C-H   [c]1cccc(CCC2CCNC2)c1 + [H] (hydrogen atom)    470.3
C-H   [c]1ccccc1CCC1CCNC1 + [H] (hydrogen atom)      470.1
C-C   [c]1ccccc1 (phenyl radical) + [CH2]CC1CCNC1    431.2
C-H   [CH](Cc1ccccc1)C1CCNC1 + [H] (hydrogen atom)   414.6
C-H   [CH]1CNCC1CCc1ccccc1 + [H] (hydrogen atom)     408.3
C-H   c1ccc(CC[C]2CCNC2)cc1 + [H] (hydrogen atom)    401.2
N-H   c1ccc(CCC2CC[N]C2)cc1 + [H] (hydrogen atom)    381.8
C-H   [CH]1CC(CCc2ccccc2)CN1 + [H] (hydrogen atom)   378.4
C-H   [CH]1NCCC1CCc1ccccc1 + [H] (hydrogen atom)     378.1
C-H   [CH](CC1CCNC1)c1ccccc1 + [H] (hydrogen atom)   368.6
C-C   [CH2]Cc1ccccc1 + [CH]1CCNC1                    365.3
C-C   [CH2]c1ccccc1 (benzyl radical) + [CH2]C1CCNC1  324.7

## c1ccc(CCC2SCC3CCCC32)nc1

bond  radicals formed                                    bond dissociation enthalpy (kJ/mol)
C-H   [c]1ccc(CCC2SCC3CCCC32)nc1 + [H] (hydrogen atom)   480.7
C-H   [c]1cccnc1CCC1SCC2CCCC21 + [H] (hydrogen atom)     477.4
C-H   [c]1ccnc(CCC2SCC3CCCC32)c1 + [H] (hydrogen atom)   473.7
C-H   [c]1cccc(CCC2SCC3CCCC32)n1 + [H] (hydrogen atom)   453.8
C-C   [c]1ccccn1 + [CH2]CC1SCC2CCCC21                    423.2
C-H   [CH]1CCC2CSC(CCc3ccccn3)C12 + [H] (hydrogen atom)  417.8
C-H   [CH]1CCC2C1CSC2CCc1ccccn1 + [H] (hydrogen atom)    414.8
C-H   [CH](Cc1ccccn1)C1SCC2CCCC21 + [H] (hydrogen atom)  414.4
C-H   [CH]1CC2CSC(CCc3ccccn3)C2C1 + [H] (hydrogen atom)  413.8
C-H   c1ccc(CCC2SC[C]3CCCC32)nc1 + [H] (hydrogen atom)   412.5
C-H   c1ccc(CCC2SCC3CCC[C]32)nc1 + [H] (hydrogen atom)   408.1
C-H   [CH]1SC(CCc2ccccn2)C2CCCC12 + [H] (hydrogen atom)  387.2
C-H   c1ccc(CC[C]2SCC3CCCC23)nc1 + [H] (hydrogen atom)   383.7
C-H   [CH](CC1SCC2CCCC21)c1ccccn1 + [H] (hydrogen atom)  379.7
C-C   [CH2]Cc1ccccn1 + [CH]1SCC2CCCC12                   352.2
C-C   [CH2]c1ccccn1 + [CH2]C1SCC2CCCC21                  335.7

## c1ccc(CCCc2ncn[nH]2)nc1

bond  radicals formed                                   bond dissociation enthalpy (kJ/mol)
C-H   [c]1n[nH]c(CCCc2ccccn2)n1 + [H] (hydrogen atom)   494.0
C-C   [CH2]CCc1ccccn1 + [c]1ncn[nH]1                    489.8
C-H   [c]1ccc(CCCc2ncn[nH]2)nc1 + [H] (hydrogen atom)   477.4
C-H   [c]1cccnc1CCCc1ncn[nH]1 + [H] (hydrogen atom)     473.9
C-H   [c]1ccnc(CCCc2ncn[nH]2)c1 + [H] (hydrogen atom)   469.4
N-H   C1=N[N]C(CCCc2ccccn2)=N1 + [H] (hydrogen atom)    461.2
C-H   [c]1cccc(CCCc2ncn[nH]2)n1 + [H] (hydrogen atom)   452.9
C-C   [c]1ccccn1 + [CH2]CCc1ncn[nH]1                    438.7
C-H   [CH](Cc1ccccn1)Cc1ncn[nH]1 + [H] (hydrogen atom)  415.9
C-H   [CH](CCc1ccccn1)c1ncn[nH]1 + [H] (hydrogen atom)  382.9
C-H   [CH](CCc1ncn[nH]1)c1ccccn1 + [H] (hydrogen atom)  373.2
C-C   [CH2]Cc1ccccn1 + [CH2]c1ncn[nH]1                  360.1
C-C   [CH2]c1ccccn1 + [CH2]Cc1ncn[nH]1                  354.2

## c1ccc(CCCc2ncon2)cc1

bond  radicals formed                                 bond dissociation enthalpy (kJ/mol)
C-H   [c]1nc(CCCc2ccccc2)no1 + [H] (hydrogen atom)    495.7
C-C   [CH2]CCc1ccccc1 + [c]1ncon1                     478.1
C-H   [c]1ccc(CCCc2ncon2)cc1 + [H] (hydrogen atom)    472.2
C-H   [c]1ccccc1CCCc1ncon1 + [H] (hydrogen atom)      471.4
C-H   [c]1cccc(CCCc2ncon2)c1 + [H] (hydrogen atom)    470.6
C-C   [c]1ccccc1 (phenyl radical) + [CH2]CCc1ncon1    433.6
C-H   [CH](Cc1ccccc1)Cc1ncon1 + [H] (hydrogen atom)   418.1
C-H   [CH](CCc1ccccc1)c1ncon1 + [H] (hydrogen atom)   382.8
C-H   [CH](CCc1ncon1)c1ccccc1 + [H] (hydrogen atom)   372.4
C-C   [CH2]Cc1ccccc1 + [CH2]c1ncon1                   348.3
C-C   [CH2]c1ccccc1 (benzyl radical) + [CH2]Cc1ncon1  331.5

## c1ccc(CCc2ccc3ccc4nc[nH]c4c3c2)cc1

bond  radicals formed                                               bond dissociation enthalpy (kJ/mol)
C-H   [c]1nc2ccc3ccc(CCc4ccccc4)cc3c2[nH]1 + [H] (hydrogen atom)    485.9
C-H   [c]1cc2ccc(CCc3ccccc3)cc2c2[nH]cnc12 + [H] (hydrogen atom)    478.9
C-H   [c]1cc2nc[nH]c2c2cc(CCc3ccccc3)ccc12 + [H] (hydrogen atom)    474.3
C-H   [c]1cc(CCc2ccccc2)cc2c1ccc1nc[nH]c12 + [H] (hydrogen atom)    472.5
C-H   [c]1ccc(CCc2ccc3ccc4nc[nH]c4c3c2)cc1 + [H] (hydrogen atom)    471.8
C-H   [c]1cc2ccc3nc[nH]c3c2cc1CCc1ccccc1 + [H] (hydrogen atom)      471.5
C-H   [c]1ccccc1CCc1ccc2ccc3nc[nH]c3c2c1 + [H] (hydrogen atom)      470.3
C-H   [c]1cccc(CCc2ccc3ccc4nc[nH]c4c3c2)c1 + [H] (hydrogen atom)    470.3
C-H   [c]1c(CCc2ccccc2)ccc2ccc3nc[nH]c3c12 + [H] (hydrogen atom)    466.5
C-C   [CH2]Cc1ccccc1 + [c]1ccc2ccc3nc[nH]c3c2c1                     442.6
C-C   [c]1ccccc1 (phenyl radical) + [CH2]Cc1ccc2ccc3nc[nH]c3c2c1    438.8
N-H   C1=Nc2ccc3ccc(CCc4ccccc4)cc3c2[N]1 + [H] (hydrogen atom)      394.3
C-H   [CH](Cc1ccc2ccc3nc[nH]c3c2c1)c1ccccc1 + [H] (hydrogen atom)   376.6
C-H   [CH](Cc1ccccc1)c1ccc2ccc3nc[nH]c3c2c1 + [H] (hydrogen atom)   369.8
C-C   [CH2]c1ccccc1 (benzyl radical) + [CH2]c1ccc2ccc3nc[nH]c3c2c1  278.1

## c1ccc(CCc2ccc3ccccc3c2)cc1

bond  radicals formed                                       bond dissociation enthalpy (kJ/mol)
C-H   [c]1c(CCc2ccccc2)ccc2ccccc12 + [H] (hydrogen atom)    473.7
C-H   [c]1cccc2ccc(CCc3ccccc3)cc12 + [H] (hydrogen atom)    473.3
C-H   [c]1cccc2cc(CCc3ccccc3)ccc12 + [H] (hydrogen atom)    472.5
C-H   [c]1cc(CCc2ccccc2)cc2ccccc12 + [H] (hydrogen atom)    472.3
C-H   [c]1ccc(CCc2ccc3ccccc3c2)cc1 + [H] (hydrogen atom)    472.0
C-H   [c]1ccc2cc(CCc3ccccc3)ccc2c1 + [H] (hydrogen atom)    471.7
C-H   [c]1ccc2ccc(CCc3ccccc3)cc2c1 + [H] (hydrogen atom)    471.4
C-H   [c]1cc2ccccc2cc1CCc1ccccc1 + [H] (hydrogen atom)      470.5
C-H   [c]1cccc(CCc2ccc3ccccc3c2)c1 + [H] (hydrogen atom)    470.4
C-H   [c]1ccccc1CCc1ccc2ccccc2c1 + [H] (hydrogen atom)      470.1
C-C   [CH2]Cc1ccccc1 + [c]1ccc2ccccc2c1                     438.2
C-C   [c]1ccccc1 (phenyl radical) + [CH2]Cc1ccc2ccccc2c1    435.1
C-H   [CH](Cc1ccc2ccccc2c1)c1ccccc1 + [H] (hydrogen atom)   374.1
C-H   [CH](Cc1ccccc1)c1ccc2ccccc2c1 + [H] (hydrogen atom)   369.7
C-C   [CH2]c1ccccc1 (benzyl radical) + [CH2]c1ccc2ccccc2c1  274.7

## c1ccc(CCn2nc3cncnc3n2)nc1

bond  radicals formed                                     bond dissociation enthalpy (kJ/mol)
C-H   [c]1ccc(CCn2nc3cncnc3n2)nc1 + [H] (hydrogen atom)   475.6
C-H   [c]1cccnc1CCn1nc2cncnc2n1 + [H] (hydrogen atom)     475.3
C-H   [c]1ccnc(CCn2nc3cncnc3n2)c1 + [H] (hydrogen atom)   469.6
C-H   [c]1ncc2nn(CCc3ccccn3)nc2n1 + [H] (hydrogen atom)   457.4
C-H   [c]1cccc(CCn2nc3cncnc3n2)n1 + [H] (hydrogen atom)   449.7
C-H   [c]1ncnc2nn(CCc3ccccn3)nc12 + [H] (hydrogen atom)   443.3
C-C   [c]1ccccn1 + [CH2]Cn1nc2cncnc2n1                    430.3
C-N   [CH2]Cc1ccccn1 + c1ncc2c(n1)=N[N]N=2                420.2
C-H   [CH](Cc1ccccn1)n1nc2cncnc2n1 + [H] (hydrogen atom)  392.6
C-H   [CH](Cn1nc2cncnc2n1)c1ccccn1 + [H] (hydrogen atom)  381.3
C-C   [CH2]c1ccccn1 + [CH2]n1nc2cncnc2n1                  315.8